**Computed conformers of C[C@@]1(C(=O)N[C@@]2(Br)CCNC2)CC[C@H]2CC[C@@H](S(C)(=O)=O)N[C@]21O (isolated molecules, atoms numbered as in the SMILES, hydrogens last, from a machine-learned potential, ±0.004 eV)**

conformer  shape                                                                                                                                 relative energy (eV)
1          C1-C2-C3-O4 -83°; C2-C3-N5-C6 -168°; C3-N5-C6-Br7 74°; C16-C17-S18-C19 173°; N22-C23-O24-H50 59°; hydrogen bond O24-H···O4 2.10 Å     0.000
2          C1-C2-C3-O4 -84°; C2-C3-N5-C6 177°; C3-N5-C6-Br7 -74°; C16-C17-S18-C19 -74°; N22-C23-O24-H50 61°; hydrogen bond O24-H···O4 2.07 Å     0.019
3          C1-C2-C3-O4 -89°; C2-C3-N5-C6 -165°; C3-N5-C6-Br7 68°; C16-C17-S18-C19 60°; N22-C23-O24-H50 61°; hydrogen bond O24-H···O4 2.04 Å      0.027
4          C1-C2-C3-O4 -105°; C2-C3-N5-C6 -179°; C3-N5-C6-Br7 173°; C16-C17-S18-C19 -171°; N22-C23-O24-H50 63°; hydrogen bond O24-H···O4 1.91 Å  0.097
5          C1-C2-C3-O4 92°; C2-C3-N5-C6 162°; C3-N5-C6-Br7 -69°; C16-C17-S18-C19 -171°; N22-C23-O24-H50 64°; hydrogen bond N5-H···N22 2.16 Å     0.117